## Calculated vibrations (isolated molecules, harmonic)

### C#Cc1cc2ocnc2cc1SC, C10H7NOS

Harmonic vibrations (cm^-1): 68, 90, 114, 130, 164, 199, 242, 257, 341, 380, 395, 406, 439, 490, 603, 628, 630, 660, 688, 708, 728, 758, 770, 832, 883, 890, 914, 933, 979, 996, 1021, 1109, 1135, 1189, 1238, 1290, 1311, 1336, 1352, 1440, 1474, 1482, 1492, 1561, 1621, 1659, 2165, 3050, 3146, 3151, 3217, 3224, 3278, 3460
Zero-point energy: 3.888 eV
Entropy at 298.15 K (vibrations below 60 cm^-1 counted as 60): 440.4 J/(mol K)
Rotational constants (GHz): 1.458, 0.493, 0.387

### C#Cc1ccc(C#C)c(Cl)c1F, C10H4ClF

Harmonic vibrations (cm^-1): 75, 102, 112, 133, 200, 240, 258, 353, 361, 395, 414, 462, 465, 549, 599, 628, 635, 638, 645, 666, 670, 704, 759, 842, 874, 974, 1001, 1167, 1201, 1270, 1272, 1312, 1457, 1514, 1584, 1648, 2169, 2174, 3208, 3222, 3462, 3462
Zero-point energy: 2.720 eV
Entropy at 298.15 K (vibrations below 60 cm^-1 counted as 60): 426.4 J/(mol K)
Rotational constants (GHz): 1.522, 0.610, 0.436

### C#Cc1ccc(C(=O)O)c(/C=N/OCSc2ccccc2)c1, C17H13NO3S

Harmonic vibrations (cm^-1): 12, 19, 37, 43, 58, 62, 74, 88, 119, 131, 175, 201, 225, 238, 279, 300, 317, 338, 349, 378, 399, 407, 415, 474, 491, 500, 527, 566, 596, 607, 620, 623, 637, 649, 659, 702, 706, 717, 720, 724, 757, 788, 801, 856, 864, 923, 933, 936, 964, 976, 988, 992, 1003, 1004, 1017, 1044, 1067, 1087, 1093, 1122, 1158, 1174, 1186, 1195, 1215, 1246, 1289, 1299, 1308, 1322, 1332, 1345, 1376, 1385, 1432, 1447, 1474, 1513, 1526, 1596, 1622, 1631, 1636, 1661, 1790, 2166, 3073, 3150, 3180, 3186, 3196, 3200, 3201, 3206, 3210, 3211, 3231, 3459, 3776
Zero-point energy: 7.067 eV
Entropy at 298.15 K (vibrations below 60 cm^-1 counted as 60): 617.2 J/(mol K)
Rotational constants (GHz): 0.347, 0.205, 0.141

### C#Cc1ccc(C(=O)O)c(P(C)C)c1C, C12H13O2P

Harmonic vibrations (cm^-1): 51, 58, 70, 85, 107, 131, 146, 163, 188, 199, 208, 232, 252, 273, 308, 337, 373, 387, 401, 468, 502, 554, 582, 618, 624, 626, 639, 658, 685, 718, 732, 755, 793, 807, 829, 856, 894, 923, 948, 966, 980, 1038, 1055, 1149, 1173, 1191, 1234, 1249, 1290, 1313, 1327, 1378, 1405, 1424, 1464, 1470, 1474, 1484, 1495, 1496, 1508, 1590, 1624, 1796, 2161, 3036, 3040, 3049, 3112, 3117, 3120, 3145, 3150, 3151, 3200, 3215, 3460, 3763
Zero-point energy: 5.918 eV
Entropy at 298.15 K (vibrations below 60 cm^-1 counted as 60): 533.6 J/(mol K)
Rotational constants (GHz): 0.829, 0.424, 0.309

### C#Cc1ccc(C(=O)OC)c(C)c1NC, C12H13NO2

Harmonic vibrations (cm^-1): 41, 64, 84, 105, 122, 139, 150, 167, 187, 212, 257, 264, 296, 313, 346, 372, 411, 430, 458, 487, 566, 572, 612, 617, 621, 667, 670, 766, 795, 799, 814, 853, 892, 956, 976, 1017, 1054, 1062, 1102, 1155, 1168, 1185, 1187, 1218, 1242, 1250, 1272, 1301, 1323, 1418, 1438, 1471, 1477, 1482, 1491, 1496, 1506, 1508, 1509, 1522, 1546, 1612, 1646, 1774, 2156, 3009, 3053, 3065, 3106, 3124, 3146, 3151, 3153, 3179, 3203, 3230, 3459, 3543
Zero-point energy: 6.143 eV
Entropy at 298.15 K (vibrations below 60 cm^-1 counted as 60): 510.7 J/(mol K)
Rotational constants (GHz): 1.190, 0.374, 0.293

### C#Cc1ccc(C(=O)O[C@@]2(C#CSC)CCCS2)c2[nH]nnc12, C16H13N3O2S2

Harmonic vibrations (cm^-1): 17, 22, 26, 44, 53, 67, 73, 105, 116, 129, 148, 154, 175, 188, 204, 216, 266, 278, 292, 330, 332, 357, 394, 399, 408, 441, 486, 503, 529, 548, 562, 595, 600, 604, 626, 637, 650, 662, 699, 700, 717, 723, 744, 769, 812, 822, 862, 875, 892, 935, 957, 974, 979, 1001, 1002, 1013, 1026, 1038, 1044, 1075, 1080, 1128, 1146, 1194, 1223, 1230, 1271, 1280, 1284, 1301, 1307, 1337, 1348, 1355, 1369, 1408, 1415, 1435, 1471, 1486, 1489, 1490, 1506, 1551, 1636, 1665, 1751, 2170, 2232, 3057, 3059, 3060, 3064, 3109, 3125, 3131, 3160, 3167, 3205, 3218, 3462, 3656
Zero-point energy: 7.125 eV
Entropy at 298.15 K (vibrations below 60 cm^-1 counted as 60): 649.3 J/(mol K)
Rotational constants (GHz): 0.351, 0.118, 0.103